**Computed tautomers (isolated molecules, 298.15 K, machine-learned potential, ±0.6 kcal/mol)**

tautomer A	tautomer B	ΔH (A to B) (kcal/mol)	ΔG (A to B) (kcal/mol)	B at equilibrium (%)
C#CC1CCN(NC(C)=O)C(=O)C1	C#CC1CCN(N=C(C)O)C(=O)C1	5.2	6.4	<1
C#CC1CCN(NC(C)=O)C(=O)C1	C#CC1CCN(NC(=C)O)C(=O)C1	22.0	23.3	<1
C#CC1CCN(NC(C)=O)C(=O)C1	C#CC1C=C(O)N(N=C(C)O)CC1	27.5	28.5	<1
C#CC1CCN(NC(C)=O)C(=O)C1	C#CC1C=C(O)N(NC(=C)O)CC1	43.0	44.1	<1